Electron affinities of radicals (calculated, isolated molecules, 298.15 K, from a machine-learned potential, ±0.02 eV)

radical	anion	electron affinity (eV)
C=CCCN(C)C(=O)[CH]CN	C=CCCN(C)C(=O)[CH-]CN	1.745
C=CCCN(C)C(=O)CC[NH]	C=CCCN(C)C(=O)CC[NH-]	1.129